Tautomers, computed (isolated molecules, 298.15 K, machine-learned potential, ±1.9 kJ/mol):

tautomer A	tautomer B	ΔH (A to B) (kJ/mol)	ΔG (A to B) (kJ/mol)
CC(C)c1nc(C#N)c[nH]1	CC(C)c1ncc(C#N)[nH]1	2.2	2.4
CC(C)c1nc(C#N)c[nH]1	CC(C)=C1NC=C(C#N)N1	116.7	109.8